**Isomers, computed (isolated molecules, 298.15 K, from a machine-learned potential, ±1 kJ/mol)**

C8H9N

{"isomer": "C#CC/C(C#CC)=N\\C", "enthalpy_above_the_lowest_of_these_kj_per_mol": 17.6}
{"isomer": "C#CC/C(C#CC)=N/C", "enthalpy_above_the_lowest_of_these_kj_per_mol": 0.0}

C16H23N3

{"isomer": "c1ncc2c(n1)[C@@H]1NCCCC[C@H]1C[C@H]2CC1CC1", "enthalpy_above_the_lowest_of_these_kj_per_mol": 5.7}
{"isomer": "c1ncc2c(n1)[C@@H]1NCCCC[C@@H]1C[C@H]2CC1CC1", "enthalpy_above_the_lowest_of_these_kj_per_mol": 4.6}
{"isomer": "c1ncc2c(n1)[C@@H]1NCCCC[C@H]1C[C@@H]2CC1CC1", "enthalpy_above_the_lowest_of_these_kj_per_mol": 1.4}
{"isomer": "c1ncc2c(n1)[C@@H]1NCCCC[C@@H]1C[C@@H]2CC1CC1", "enthalpy_above_the_lowest_of_these_kj_per_mol": 0.0}

C9H14F2S2

{"isomer": "C=C[C@@H]1CS[C@H](C(F)F)[C@@H](SC)C1", "enthalpy_above_the_lowest_of_these_kj_per_mol": 5.0}
{"isomer": "C=C[C@@H]1CS[C@@H](C(F)F)[C@H](SC)C1", "enthalpy_above_the_lowest_of_these_kj_per_mol": 4.3}
{"isomer": "C=C[C@@H]1CS[C@H](C(F)F)[C@H](SC)C1", "enthalpy_above_the_lowest_of_these_kj_per_mol": 0.3}
{"isomer": "C=C[C@@H]1CS[C@@H](C(F)F)[C@@H](SC)C1", "enthalpy_above_the_lowest_of_these_kj_per_mol": 0.0}

C11H11FO2

{"isomer": "C=C[C@@H](O/C=C/F)Oc1ccccc1", "enthalpy_above_the_lowest_of_these_kj_per_mol": 5.5}
{"isomer": "C=C[C@@H](O/C=C\\F)Oc1ccccc1", "enthalpy_above_the_lowest_of_these_kj_per_mol": 0.0}

C6H7NO6

{"isomer": "O=C(O)C/C=N/OC(=O)CC(=O)O", "enthalpy_above_the_lowest_of_these_kj_per_mol": 3.3}
{"isomer": "O=C(O)C/C=N\\OC(=O)CC(=O)O", "enthalpy_above_the_lowest_of_these_kj_per_mol": 0.0}

C12H12O

{"isomer": "O[C@H]1C=C[C@@H](c2ccccc2)C=C1", "enthalpy_above_the_lowest_of_these_kj_per_mol": 0.9}
{"isomer": "O[C@H]1C=C[C@H](c2ccccc2)C=C1", "enthalpy_above_the_lowest_of_these_kj_per_mol": 0.0}

C14H22BrNOS2

{"isomer": "O=C(N[C@@H]1CC[C@@H](Br)CS1)[C@]12CCCC[C@H]1CCS2", "enthalpy_above_the_lowest_of_these_kj_per_mol": 9.8}
{"isomer": "O=C(N[C@@H]1CC[C@@H](Br)CS1)[C@@]12CCCC[C@@H]1CCS2", "enthalpy_above_the_lowest_of_these_kj_per_mol": 7.8}
{"isomer": "O=C(N[C@@H]1CC[C@@H](Br)CS1)[C@]12CCCC[C@@H]1CCS2", "enthalpy_above_the_lowest_of_these_kj_per_mol": 2.5}
{"isomer": "O=C(N[C@@H]1CC[C@H](Br)CS1)[C@@]12CCCC[C@H]1CCS2", "enthalpy_above_the_lowest_of_these_kj_per_mol": 0.0}

C4H8FNO

{"isomer": "F[C@@H]1CNCCO1", "enthalpy_above_the_lowest_of_these_kj_per_mol": 106.6}
{"isomer": "CCOC(=N)CF", "enthalpy_above_the_lowest_of_these_kj_per_mol": 92.7}
{"isomer": "NC(=O)CCCF", "enthalpy_above_the_lowest_of_these_kj_per_mol": 0.0}